**Conformers, computed (gas phase, atoms numbered as in the SMILES, hydrogens last, machine-learned potential, ±0.4 kJ/mol)**

CC(=O)C/C=C(\O)C[Si](C)(C)C:

conformer  shape                                                                                                                         ΔE (kJ/mol)
1          C1-C2-C4-C5 93°; C2-C4-C5-C6 68°; C5-C6-O7-H19 -19°; C5-C6-C8-Si9 113°; C6-C8-Si9-C10 -159°; hydrogen bond O7-H···O3 1.86 Å   0.00
2          C1-C2-C4-C5 -94°; C2-C4-C5-C6 -68°; C5-C6-O7-H19 19°; C5-C6-C8-Si9 -102°; C6-C8-Si9-C10 -60°; hydrogen bond O7-H···O3 1.86 Å  0.75
3          C1-C2-C4-C5 96°; C2-C4-C5-C6 70°; C5-C6-O7-H19 -22°; C5-C6-C8-Si9 -104°; C6-C8-Si9-C10 179°; hydrogen bond O7-H···O3 1.85 Å   1.31
4          C1-C2-C4-C5 95°; C2-C4-C5-C6 69°; C5-C6-O7-H19 -21°; C5-C6-C8-Si9 -101°; C6-C8-Si9-C10 -56°; hydrogen bond O7-H···O3 1.85 Å   1.58

O=C=C(CF)C(=O)O:

conformer  shape                                                  ΔE (kJ/mol)
1          C2-C3-C4-F5 95°; C2-C3-C6-O7 0°; C3-C6-O8-H11 179°     0.00
2          C2-C3-C4-F5 0°; C2-C3-C6-O7 180°; C3-C6-O8-H11 180°    2.67
3          C2-C3-C4-F5 1°; C2-C3-C6-O7 0°; C3-C6-O8-H11 -180°     8.83
4          C2-C3-C4-F5 118°; C2-C3-C6-O7 14°; C3-C6-O8-H11 16°    18.87
5          C2-C3-C4-F5 -93°; C2-C3-C6-O7 -168°; C3-C6-O8-H11 10°  27.89

COc1cnnc(C(F)F)c1Cl:

conformer  shape                                ΔE (kJ/mol)
1          C1-O2-C3-C4 0°; N6-C7-C8-F9 121°     0.00
2          C1-O2-C3-C4 0°; N6-C7-C8-F9 15°      9.73
3          C1-O2-C3-C4 105°; N6-C7-C8-F9 -122°  13.97

C=C(CO/C=C/OC(F)(F)F)Oc1ccccc1:

conformer  shape                                                                                     ΔE (kJ/mol)
1          C1-C2-C3-O4 37°; C2-C3-O4-C5 71°; C3-O4-C5-C6 1°; C5-C6-O7-C8 119°; C6-O7-C8-F9 57°       0.00
2          C1-C2-C3-O4 -2°; C2-C3-O4-C5 178°; C3-O4-C5-C6 2°; C5-C6-O7-C8 117°; C6-O7-C8-F9 177°     0.39
3          C1-C2-C3-O4 113°; C2-C3-O4-C5 177°; C3-O4-C5-C6 0°; C5-C6-O7-C8 -121°; C6-O7-C8-F9 -57°   1.41
4          C1-C2-C3-O4 116°; C2-C3-O4-C5 177°; C3-O4-C5-C6 -1°; C5-C6-O7-C8 -119°; C6-O7-C8-F9 -56°  7.46
5          C1-C2-C3-O4 29°; C2-C3-O4-C5 72°; C3-O4-C5-C6 -2°; C5-C6-O7-C8 123°; C6-O7-C8-F9 179°     9.13

C[Si](C)(C)/C=C/[C@@H](C=O)c1ccncc1:

conformer  shape                                                                        ΔE (kJ/mol)
1          C1-Si2-C5-C6 121°; C5-C6-C7-C8 126°; C6-C7-C8-O9 11°; C6-C7-C10-C11 -67°     0.00
2          C1-Si2-C5-C6 -119°; C5-C6-C7-C8 18°; C6-C7-C8-O9 -115°; C6-C7-C10-C11 141°   0.04
3          C1-Si2-C5-C6 -120°; C5-C6-C7-C8 108°; C6-C7-C8-O9 -114°; C6-C7-C10-C11 -56°  1.96
4          C1-Si2-C5-C6 54°; C5-C6-C7-C8 -133°; C6-C7-C8-O9 -1°; C6-C7-C10-C11 107°     4.13
5          C1-Si2-C5-C6 178°; C5-C6-C7-C8 120°; C6-C7-C8-O9 -127°; C6-C7-C10-C11 8°     5.56

C[Si](C)(C)/C=C\[C@@H](C=O)c1ccncc1:

conformer  shape                                                                       ΔE (kJ/mol)
1          C1-Si2-C5-C6 58°; C5-C6-C7-C8 121°; C6-C7-C8-O9 -124°; C6-C7-C10-C11 -167°  0.00
2          C1-Si2-C5-C6 56°; C5-C6-C7-C8 127°; C6-C7-C8-O9 -127°; C6-C7-C10-C11 -176°  0.26
3          C1-Si2-C5-C6 179°; C5-C6-C7-C8 110°; C6-C7-C8-O9 -117°; C6-C7-C10-C11 129°  1.29
4          C1-Si2-C5-C6 -37°; C5-C6-C7-C8 168°; C6-C7-C8-O9 2°; C6-C7-C10-C11 146°     1.38